Bond lengths and angles, computed (gas phase, atoms numbered as in the SMILES, hydrogens last)

NC[C@@H]1CS[C@@H]2[C@H](CCS[C@@H]2B(O)O)C1:

bond,length (Å)
N1-C2,1.457
C2-C3,1.532
C3-C4,1.521
C4-S5,1.803
S5-C6,1.819
C6-C7,1.530
C7-C8,1.531
C8-C9,1.520
C9-S10,1.807
S10-C11,1.825
C11-B12,1.587
B12-O13,1.366
B12-O14,1.363
C7-C15,1.528
C15-C3,1.525
C11-C6,1.531

angle,value (degrees)
N1-C2-C3,117.0
C2-C3-C4,111.0
C2-C3-C15,109.8
C4-C3-C15,110.6
C3-C4-S5,112.7
C4-S5-C6,99.2
S5-C6-C7,112.2
S5-C6-C11,105.3
C7-C6-C11,114.6
C6-C7-C8,110.8
C6-C7-C15,111.4
C8-C7-C15,109.1
C7-C8-C9,113.6
C8-C9-S10,111.8

NC[C@@H]1CS[C@H]2[C@@H](CCS[C@@H]2B(O)O)C1:

bond,length (Å)
N1-C2,1.461
C2-C3,1.525
C3-C4,1.523
C4-S5,1.805
S5-C6,1.828
C6-C7,1.536
C7-C8,1.529
C8-C9,1.517
C9-S10,1.800
S10-C11,1.817
C11-B12,1.612
B12-O13,1.361
B12-O14,1.351
C7-C15,1.532
C15-C3,1.527
C11-C6,1.533

angle,value (degrees)
N1-C2-C3,110.1
C2-C3-C4,111.9
C2-C3-C15,112.4
C4-C3-C15,111.2
C3-C4-S5,112.2
C4-S5-C6,99.1
S5-C6-C7,109.0
S5-C6-C11,107.3
C7-C6-C11,114.3
C6-C7-C8,113.1
C6-C7-C15,111.3
C8-C7-C15,108.2
C7-C8-C9,113.4
C8-C9-S10,110.6

NC[C@@H]1CS[C@H]2CSCC[C@@H]2C1:

bond,length (Å)
N1-C2,1.461
C2-C3,1.525
C3-C4,1.523
C4-S5,1.805
S5-C6,1.812
C6-C7,1.517
C7-S8,1.821
S8-C9,1.816
C9-C10,1.520
C10-C11,1.544
C11-C12,1.527
C12-C3,1.527
C11-C6,1.532

angle,value (degrees)
N1-C2-C3,110.9
C2-C3-C4,110.4
C2-C3-C12,110.3
C4-C3-C12,112.0
C3-C4-S5,113.2
C4-S5-C6,96.6
S5-C6-C7,109.8
S5-C6-C11,110.8
C7-C6-C11,111.5
C6-C7-S8,110.5
C7-S8-C9,99.5
S8-C9-C10,111.6
C9-C10-C11,113.2
C10-C11-C12,112.0

NC[C@@H]1CS[C@H]2CSCC[C@H]2C1:

bond,length (Å)
N1-C2,1.460
C2-C3,1.524
C3-C4,1.519
C4-S5,1.809
S5-C6,1.828
C6-C7,1.523
C7-S8,1.811
S8-C9,1.808
C9-C10,1.523
C10-C11,1.534
C11-C12,1.536
C12-C3,1.534
C11-C6,1.530

angle,value (degrees)
N1-C2-C3,111.0
C2-C3-C4,111.7
C2-C3-C12,110.0
C4-C3-C12,111.1
C3-C4-S5,111.4
C4-S5-C6,101.1
S5-C6-C7,111.6
S5-C6-C11,111.5
C7-C6-C11,112.7
C6-C7-S8,111.0
C7-S8-C9,98.2
S8-C9-C10,112.8
C9-C10-C11,114.1
C10-C11-C12,111.1

NC[C@@H]1CS[C@@H]2NC[C@@H](N)C[C@]12Br:

bond,length (Å)
N1-C2,1.463
C2-C3,1.521
C3-C4,1.529
C4-S5,1.818
S5-C6,1.865
C6-N7,1.432
N7-C8,1.458
C8-C9,1.519
C9-N10,1.456
C9-C11,1.538
C11-C12,1.529
C12-Br13,1.975
C12-C3,1.532
C12-C6,1.531

angle,value (degrees)
N1-C2-C3,109.2
C2-C3-C4,112.0
C2-C3-C12,115.0
C4-C3-C12,106.3
C3-C4-S5,106.5
C4-S5-C6,94.6
S5-C6-N7,115.4
S5-C6-C12,104.0
N7-C6-C12,112.4
C6-N7-C8,114.6
N7-C8-C9,108.1
C8-C9-N10,108.7
C8-C9-C11,108.8
N10-C9-C11,116.6

NC[C@@H]1CS[C@H]2NC[C@@H](N)C[C@]12Br:

bond,length (Å)
N1-C2,1.454
C2-C3,1.540
C3-C4,1.539
C4-S5,1.829
S5-C6,1.813
C6-N7,1.436
N7-C8,1.466
C8-C9,1.536
C9-N10,1.460
C9-C11,1.553
C11-C12,1.523
C12-Br13,1.993
C12-C3,1.531
C12-C6,1.528

angle,value (degrees)
N1-C2-C3,115.3
C2-C3-C4,111.7
C2-C3-C12,113.0
C4-C3-C12,105.2
C3-C4-S5,108.2
C4-S5-C6,93.0
S5-C6-N7,115.3
S5-C6-C12,106.8
N7-C6-C12,115.5
C6-N7-C8,108.5
N7-C8-C9,115.9
C8-C9-N10,109.8
C8-C9-C11,111.3
N10-C9-C11,116.6